Calculated geometry and vibrations (gas phase, Å, at the energy minimum):

F[C@H]1CC[C@@H](Br)C1, C5H8BrF:

15
F[C@H]1CC[C@@H](Br)C1 C5H8BrF
F 0.4970 2.1373 0.4514
C 0.7829 0.7903 0.6848
C -0.4715 0.1171 1.2247
C -1.2326 -0.2810 -0.0392
C -0.1031 -0.8397 -0.8898
Br -0.5665 -1.0250 -2.7676
C 1.0770 0.1102 -0.6592
H 1.6211 0.7722 1.3779
H -1.0190 0.7787 1.8916
H -0.1828 -0.7749 1.7850
H -2.0301 -1.0005 0.1273
H -1.6535 0.6032 -0.5183
H 0.1416 -1.8511 -0.5748
H 1.1105 0.8793 -1.4282
H 2.0289 -0.4161 -0.6656

Frequencies (harmonic, cm-1): 38, 178, 225, 284, 404, 424, 459, 670, 757, 832, 855, 921, 948, 968, 999, 1027, 1076, 1126, 1168, 1200, 1237, 1278, 1291, 1317, 1346, 1354, 1363, 1392, 1479, 1483, 1505, 3049, 3069, 3080, 3100, 3102, 3127, 3134, 3140
Zero-point energy: 325.4 kJ/mol
Entropy at 298.15 K (vibrations below 60 cm^-1 counted as 60): 356.1 J/(mol K)
Rotational constants (GHz): 4.236, 0.856, 0.795

O=[N+]([O-])/C=C/C1(Cl)CCCC1, C7H10ClNO2:

21
O=[N+]([O-])/C=C/C1(Cl)CCCC1 C7H10ClNO2
O -1.0086 3.7901 -2.7293
N -1.0236 3.2417 -1.6348
O -1.4744 3.7318 -0.6096
C -0.4502 1.9025 -1.5938
C -0.4271 1.2320 -0.4501
C 0.1155 -0.1360 -0.2306
Cl 0.7802 -0.8286 -1.7558
C -0.9241 -1.1091 0.3304
C -0.0970 -2.2629 0.9136
C 1.2903 -1.6602 1.2443
C 1.2093 -0.1820 0.8390
H -0.0841 1.5752 -2.5504
H -0.8428 1.7152 0.4269
H -1.4623 -0.5847 1.1235
H -1.6460 -1.4156 -0.4227
H 0.0026 -3.0598 0.1803
H -0.5823 -2.6855 1.7906
H 1.5432 -1.7622 2.2972
H 2.0665 -2.1626 0.6718
H 2.1485 0.2331 0.4812
H 0.8662 0.4274 1.6783

Frequencies (harmonic, cm-1): 38, 86, 100, 103, 149, 179, 242, 292, 319, 361, 424, 521, 617, 647, 653, 714, 750, 805, 820, 872, 902, 928, 964, 967, 988, 1012, 1050, 1065, 1120, 1142, 1226, 1229, 1245, 1266, 1268, 1307, 1319, 1337, 1346, 1363, 1391, 1480, 1493, 1498, 1522, 1590, 1715, 3041, 3047, 3074, 3083, 3112, 3123, 3126, 3137, 3174, 3273
Zero-point energy: 440.3 kJ/mol
Entropy at 298.15 K (vibrations below 60 cm^-1 counted as 60): 431.5 J/(mol K)
Rotational constants (GHz): 2.081, 0.491, 0.444

O=[N+]([O-])/C=C\C1(Cl)CCCC1, C7H10ClNO2:

21
O=[N+]([O-])/C=C\C1(Cl)CCCC1 C7H10ClNO2
O -1.9023 -0.6257 0.8260
N -2.4327 -1.0593 -0.1894
O -3.6073 -1.3919 -0.2775
C -1.6443 -1.2122 -1.3966
C -0.4105 -0.7498 -1.6117
C 0.5426 0.0325 -0.7516
Cl 1.9328 0.4687 -1.8486
C 1.1421 -0.7541 0.4251
C 1.6388 0.3430 1.3612
C 0.5048 1.3694 1.3160
C 0.0017 1.3509 -0.1386
H -2.1993 -1.7471 -2.1485
H -0.0376 -0.9930 -2.5985
H 0.3402 -1.3128 0.9046
H 1.9095 -1.4475 0.0896
H 2.5629 0.7716 0.9724
H 1.8334 -0.0283 2.3655
H 0.8219 2.3633 1.6248
H -0.2982 1.0506 1.9786
H 0.3847 2.1889 -0.7142
H -1.0830 1.3829 -0.1886

Frequencies (harmonic, cm-1): 21, 91, 109, 161, 199, 222, 252, 320, 367, 394, 439, 553, 562, 609, 670, 689, 775, 812, 826, 850, 876, 920, 945, 954, 974, 986, 1046, 1067, 1112, 1126, 1199, 1214, 1257, 1275, 1287, 1319, 1343, 1355, 1361, 1381, 1405, 1483, 1490, 1498, 1516, 1586, 1686, 3062, 3071, 3081, 3094, 3113, 3123, 3138, 3145, 3179, 3251
Zero-point energy: 441.7 kJ/mol
Entropy at 298.15 K (vibrations below 60 cm^-1 counted as 60): 419.5 J/(mol K)
Rotational constants (GHz): 1.608, 0.690, 0.552

CC(=O)c1cccc(C(=O)CCl)c1, C10H9ClO2:

22
CC(=O)c1cccc(C(=O)CCl)c1 C10H9ClO2
C 1.6421 1.1159 2.2843
C 0.2461 1.5826 1.9609
O -0.2973 2.4450 2.6201
C -0.4621 0.9640 0.7962
C -1.7195 1.4558 0.4423
C -2.4030 0.9188 -0.6405
C -1.8376 -0.1149 -1.3753
C -0.5829 -0.6184 -1.0290
C -0.0341 -1.7446 -1.8342
O -0.6559 -2.2321 -2.7534
C 1.3244 -2.3251 -1.4788
Cl 2.6238 -1.1571 -1.8392
C 0.1015 -0.0739 0.0576
H 2.2992 1.2476 1.4246
H 1.6418 0.0560 2.5393
H 2.0153 1.6907 3.1252
H -2.1387 2.2604 1.0293
H -3.3746 1.3052 -0.9121
H -2.3519 -0.5492 -2.2206
H 1.3938 -2.5788 -0.4240
H 1.4891 -3.2019 -2.0934
H 1.0806 -0.4459 0.3205

Frequencies (harmonic, cm-1): 30, 50, 64, 118, 133, 167, 179, 191, 261, 344, 373, 417, 423, 448, 505, 560, 604, 607, 673, 697, 712, 795, 838, 843, 917, 943, 968, 980, 1017, 1022, 1048, 1065, 1105, 1118, 1166, 1181, 1266, 1285, 1328, 1340, 1353, 1398, 1454, 1478, 1479, 1488, 1523, 1628, 1650, 1743, 1750, 3045, 3094, 3116, 3168, 3178, 3195, 3209, 3212, 3215
Zero-point energy: 437.6 kJ/mol
Entropy at 298.15 K (vibrations below 60 cm^-1 counted as 60): 465.5 J/(mol K)
Rotational constants (GHz): 1.006, 0.483, 0.343